## Computed vibrations of COCC(O)(O)Cc1ccco1, C8H12O4 (gas phase, harmonic)

Frequencies (harmonic, cm-1): 31, 56, 76, 88, 118, 161, 227, 272, 291, 327, 362, 370, 376, 440, 481, 572, 601, 612, 678, 742, 771, 826, 836, 879, 890, 903, 950, 976, 994, 1029, 1081, 1096, 1122, 1152, 1169, 1180, 1192, 1228, 1236, 1252, 1270, 1285, 1321, 1363, 1399, 1428, 1469, 1481, 1498, 1501, 1507, 1522, 1549, 1648, 3009, 3018, 3069, 3074, 3079, 3136, 3146, 3259, 3272, 3291, 3798, 3801
Zero-point energy: 124.1 kcal/mol
Entropy at 298.15 K (vibrations below 60 cm^-1 counted as 60): 458.9 J/(mol K)
Rotational constants (GHz): 1.532, 0.592, 0.506